Computed positions (Å), a relaxed molecule. Atoms in no particular order

25
C8H15NO
C 1.180 -1.049 1.870
H 1.892 -1.314 2.651
H 1.482 0.206 -0.664
H 1.679 -1.234 0.916
H -0.155 -1.280 -1.942
H 1.147 0.899 2.933
C 0.086 1.152 1.194
H -0.247 -0.564 -4.280
H 0.352 -3.022 2.085
H 0.329 1.124 -3.791
H -1.996 1.073 -1.386
C -1.586 1.488 -0.468
H -0.603 -1.751 2.852
C 0.810 0.404 2.032
H -2.352 1.452 0.303
C 0.576 0.615 -1.110
C 0.123 -0.271 -2.226
C 0.061 0.116 -3.499
H -0.145 2.181 1.460
H 0.820 1.615 -1.494
H -0.873 -1.077 0.490
C -0.011 -2.001 1.965
N -0.438 0.696 -0.048
H -1.314 2.536 -0.650
O -0.820 -1.995 0.806

Bonds of each atom but hydrogen, with their lengths:
C1: H2 1.090, H4 1.092, C14 1.508, C22 1.528
C7: C14 1.336, H19 1.088, N23 1.423
C12: H11 1.088, H15 1.087, N23 1.457, H24 1.098
C14: C1 1.508, H6 1.082, C7 1.336
C16: H3 1.090, C17 1.495, H20 1.099, N23 1.471
C17: H5 1.084, C16 1.495, C18 1.332
C18: H8 1.080, H10 1.083, C17 1.332
C22: C1 1.528, H9 1.090, H13 1.095, O25 1.413
N23: C7 1.423, C12 1.457, C16 1.471
O25: H21 0.972, C22 1.413

Double bonds: C7=C14, C17=C18

C7=C14 Z: N23 and C1 on the same side

SMILES: C=CCN(C)/C=C\CCO

Atoms in the order of the SMILES: C18, C17, C16, N23, C12, C7, C14, C1, C22, O25